# Calculated bonds broken and formed (gas phase, 298.15 K, bond dissociation enthalpies in kJ/mol, ±2 kJ/mol)

ClC1=CC2CCC1C2 + N (ammonia) → NCl + C1=CC2CCC1C2: ΔH 132.5 kJ/mol
  broken: Cl-C in ClC1=CC2CCC1C2 416.6, N-H in N (ammonia) 448.6
  formed: Cl-N in NCl 256.4, C-H in C1=CC2CCC1C2 476.3